## Heats of reaction (computed, gas phase, 298.15 K, from a machine-learned potential, ±3 kJ/mol)

reaction                                                     type                                              ΔH (kJ/mol)  ΔG (kJ/mol)
CCCS(=O)(=O)C1CC1 + [H][H] ⇌ CCCS(=O)(=O)C(C)C               opening of the three-membered ring with hydrogen  -158         -124
CCCS(=O)(=O)C1CC1 + C ⇌ CCC + CS(=O)(=O)C1CC1                exchange of groups with methane                   14           8
CCCS(=O)(=O)C1CC1 + [H][H] ⇌ CCCS(=O)(=O)CCC                 opening of the three-membered ring with hydrogen  -149         -116
CCCS(=O)(=O)C1CC1 + C ⇌ CC + CCS(=O)(=O)C1CC1                exchange of groups with methane                   11           8
CCCS(=O)(=O)C1CC1 + ClCl ⇌ CCCS(=O)(=O)C1CC1Cl + Cl          chlorination of a saturated carbon                -113         -110
CCCS(=O)(=O)C1CC1 + ClCl ⇌ O=S(=O)(CCCCl)C1CC1 + Cl          chlorination of a saturated carbon                -121         -115
CCCc1ccccn1 + ClCl ⇌ CCCc1ncccc1Cl + Cl                      chlorination of the aromatic ring                 -121         -119
CCCc1ccccn1 + O[N+](=O)[O-] ⇌ CCCc1cc([N+](=O)[O-])ccn1 + O  nitration of the aromatic ring with nitric acid   -120         -114
CCCc1ccccn1 + ClCl ⇌ CCC(Cl)c1ccccn1 + Cl                    chlorination of a saturated carbon                -126         -123
CCCc1ccccn1 + O[N+](=O)[O-] ⇌ CCCc1cccc([N+](=O)[O-])n1 + O  nitration of the aromatic ring with nitric acid   -123         -117
CCCc1ccccn1 + ClCl ⇌ CC(Cl)Cc1ccccn1 + Cl                    chlorination of a saturated carbon                -136         -133
CCCc1ccccn1 + ClCl ⇌ CCCc1cc(Cl)ccn1 + Cl                    chlorination of the aromatic ring                 -124         -122